Geometry and vibrations of C=CC/C=C/OCO, C6H10O2 (computed, gas phase, Å, at the energy minimum):

Frequencies (harmonic, cm-1): 50, 72, 135, 151, 224, 258, 327, 340, 383, 507, 555, 589, 677, 823, 913, 924, 941, 967, 991, 1023, 1047, 1070, 1096, 1142, 1183, 1244, 1294, 1319, 1327, 1361, 1387, 1403, 1450, 1451, 1478, 1530, 1690, 1716, 3015, 3049, 3063, 3124, 3144, 3155, 3192, 3196, 3240, 3840
Zero-point energy: 95.9 kcal/mol
Entropy at 298.15 K (vibrations below 60 cm^-1 counted as 60): 391.6 J/(mol K)
Rotational constants (GHz): 3.786, 1.062, 0.898

18
C=CC/C=C/OCO C6H10O2
H 0.6082 -1.3159 -1.4921
H -2.0653 0.1709 0.9089
C 0.8347 -2.2473 -0.9913
C 0.6736 -2.3855 0.3236
O -1.4439 1.8633 0.0095
H 0.9093 -3.3374 0.7869
C -0.3463 2.6460 -0.3850
O 0.2809 2.1739 -1.5403
H 0.8702 -1.2459 2.0981
H -0.7781 -1.6298 1.6842
H 0.9060 0.4843 0.1859
C 0.1766 -1.3136 1.2545
H 0.4138 2.6481 0.3953
H -0.3411 2.2480 -2.2671
H -0.7559 3.6439 -0.5283
H 1.1952 -3.0673 -1.5950
C -1.1618 0.6333 0.5358
C 0.0238 0.0309 0.6164